**Deprotonation enthalpies of NC(=O)C=CCCl, computed (isolated molecules, 298.15 K, from a machine-learned potential, ±0.4 kcal/mol)**

ion formed: atom; deprotonation enthalpy (kcal/mol)
[NH-]C(=O)C=CCCl: N; 353.4